Conformers, computed (gas phase, atoms numbered as in the SMILES, hydrogens last, ±0.1 kcal/mol)

C#Cc1cccc(C(=O)Oc2nncnc2C=C)c1

conformer,shape,relative energy (kcal/mol)
1,C6-C7-C8-O9 0°; C7-C8-O10-C11 177°; C8-O10-C11-N12 -99°; N15-C16-C17-C18 2°,0.00
2,C6-C7-C8-O9 -179°; C7-C8-O10-C11 -178°; C8-O10-C11-N12 102°; N15-C16-C17-C18 -3°,0.06
3,C6-C7-C8-O9 174°; C7-C8-O10-C11 178°; C8-O10-C11-N12 -105°; N15-C16-C17-C18 3°,0.07

C#Cc1cccc(C(=O)Oc2nnno2)n1

conformer,shape,relative energy (kcal/mol)
1,C6-C7-C8-O9 -17°; C7-C8-O10-C11 -45°; C8-O10-C11-N12 -36°,0.00
2,C6-C7-C8-O9 -3°; C7-C8-O10-C11 179°; C8-O10-C11-N12 104°,0.25
3,C6-C7-C8-O9 178°; C7-C8-O10-C11 -179°; C8-O10-C11-N12 -109°,1.74
4,C6-C7-C8-O9 0°; C7-C8-O10-C11 -180°; C8-O10-C11-N12 0°,1.80

C#Cc1cccc(C(C)(C)C)c1/C(=N\OC)C(=O)Oc1cnc[nH]1

conformer,shape,relative energy (kcal/mol)
1,C6-C7-C8-C9 -112°; C7-C12-C13-N14 -97°; C13-N14-O15-C16 -178°; C12-C13-C17-O18 -175°; C13-C17-O19-C20 -178°; hydrogen bond N24-H···O18 2.06 Å,0.00
2,C6-C7-C8-C9 130°; C7-C12-C13-N14 -96°; C13-N14-O15-C16 -179°; C12-C13-C17-O18 3°; C13-C17-O19-C20 -179°,1.38
3,C6-C7-C8-C9 175°; C7-C12-C13-N14 -84°; C13-N14-O15-C16 -178°; C12-C13-C17-O18 -15°; C13-C17-O19-C20 178°,1.91
4,C6-C7-C8-C9 179°; C7-C12-C13-N14 -90°; C13-N14-O15-C16 -177°; C12-C13-C17-O18 -10°; C13-C17-O19-C20 177°,1.99
5,C6-C7-C8-C9 -53°; C7-C12-C13-N14 83°; C13-N14-O15-C16 177°; C12-C13-C17-O18 -176°; C13-C17-O19-C20 -178°,2.40

C#Cc1cccc(C(F)F)c1C(=O)c1cncc2[nH]cnc12

conformer,shape,relative energy (kcal/mol)
1,C6-C7-C8-F9 121°; C7-C11-C12-O13 -58°; C11-C12-C14-C15 160°,0.00
2,C6-C7-C8-F9 -69°; C7-C11-C12-O13 -53°; C11-C12-C14-C15 154°,0.91
3,C6-C7-C8-F9 -119°; C7-C11-C12-O13 56°; C11-C12-C14-C15 30°,2.32

C#Cc1cccc([C@H](O)CCO)c1C#C

conformer,shape,relative energy (kcal/mol)
1,C6-C7-C8-O9 28°; C7-C8-O9-H21 64°; C7-C8-C10-C11 -177°; C8-C10-C11-O12 -73°; C10-C11-O12-H26 47°; hydrogen bond O12-H···O9 2.00 Å,0.00
2,C6-C7-C8-O9 24°; C7-C8-O9-H21 61°; C7-C8-C10-C11 63°; C8-C10-C11-O12 71°; C10-C11-O12-H26 -43°; hydrogen bond O12-H···O9 1.98 Å,0.61
3,C6-C7-C8-O9 22°; C7-C8-O9-H21 171°; C7-C8-C10-C11 60°; C8-C10-C11-O12 67°; C10-C11-O12-H26 -50°; hydrogen bond O12-H···O9 2.05 Å,1.35
4,C6-C7-C8-O9 27°; C7-C8-O9-H21 59°; C7-C8-C10-C11 173°; C8-C10-C11-O12 53°; C10-C11-O12-H26 -79°,1.62
5,C6-C7-C8-O9 23°; C7-C8-O9-H21 163°; C7-C8-C10-C11 171°; C8-C10-C11-O12 46°; C10-C11-O12-H26 62°,1.69

C#Cc1cccc(CB(O)OCCc2ncc3[nH]ncc3n2)c1

conformer,shape,relative energy (kcal/mol)
1,C6-C7-C8-B9 -100°; C7-C8-B9-O10 -83°; C8-B9-O10-H30 151°; C8-B9-O11-C12 -176°; B9-O11-C12-C13 110°; hydrogen bond O10-H···N15 2.17 Å,0.00
2,C6-C7-C8-B9 -87°; C7-C8-B9-O10 86°; C8-B9-O10-H30 0°; C8-B9-O11-C12 168°; B9-O11-C12-C13 -132°,2.16
3,C6-C7-C8-B9 -70°; C7-C8-B9-O10 -142°; C8-B9-O10-H30 4°; C8-B9-O11-C12 -167°; B9-O11-C12-C13 122°,2.39
4,C6-C7-C8-B9 70°; C7-C8-B9-O10 177°; C8-B9-O10-H30 173°; C8-B9-O11-C12 -177°; B9-O11-C12-C13 93°,6.53